Computed conformers (gas phase, atoms numbered as in the SMILES, hydrogens last, ±0.1 kcal/mol):

C=C/C=C/C=C\C=C\c1cccs1

conformer  shape                                                                       ΔE (kcal/mol)
1          C1-C2-C3-C4 180°; C3-C4-C5-C6 -180°; C5-C6-C7-C8 -180°; C7-C8-C9-C10 -180°  0.00
2          C1-C2-C3-C4 -179°; C3-C4-C5-C6 180°; C5-C6-C7-C8 -180°; C7-C8-C9-C10 0°     1.14
3          C1-C2-C3-C4 28°; C3-C4-C5-C6 -178°; C5-C6-C7-C8 179°; C7-C8-C9-C10 178°     3.11
4          C1-C2-C3-C4 180°; C3-C4-C5-C6 -37°; C5-C6-C7-C8 175°; C7-C8-C9-C10 -178°    3.21
5          C1-C2-C3-C4 -179°; C3-C4-C5-C6 -174°; C5-C6-C7-C8 38°; C7-C8-C9-C10 -175°   3.48

C=C/C=C/C=C\CC(=O)O

conformer  shape                                                                                         ΔE (kcal/mol)
1          C1-C2-C3-C4 -180°; C3-C4-C5-C6 -179°; C5-C6-C7-C8 -151°; C6-C7-C8-O9 -8°; C7-C8-O10-H20 179°  0.00
2          C1-C2-C3-C4 -180°; C3-C4-C5-C6 -179°; C5-C6-C7-C8 -99°; C6-C7-C8-O9 111°; C7-C8-O10-H20 178°  0.26
3          C1-C2-C3-C4 -179°; C3-C4-C5-C6 35°; C5-C6-C7-C8 148°; C6-C7-C8-O9 4°; C7-C8-O10-H20 -180°     2.56
4          C1-C2-C3-C4 179°; C3-C4-C5-C6 -45°; C5-C6-C7-C8 104°; C6-C7-C8-O9 -45°; C7-C8-O10-H20 177°    2.76
5          C1-C2-C3-C4 180°; C3-C4-C5-C6 180°; C5-C6-C7-C8 -93°; C6-C7-C8-O9 -156°; C7-C8-O10-H20 -5°    3.00

C=C/C=C\C=C/CC(=O)O

conformer  shape                                                                                        ΔE (kcal/mol)
1          C1-C2-C3-C4 -180°; C3-C4-C5-C6 180°; C5-C6-C7-C8 171°; C6-C7-C8-O9 5°; C7-C8-O10-H20 -179°   0.00
2          C1-C2-C3-C4 179°; C3-C4-C5-C6 -177°; C5-C6-C7-C8 -95°; C6-C7-C8-O9 110°; C7-C8-O10-H20 178°  0.40
3          C1-C2-C3-C4 -175°; C3-C4-C5-C6 54°; C5-C6-C7-C8 138°; C6-C7-C8-O9 5°; C7-C8-O10-H20 -180°    1.85

C=C/C=C/C=C/CCl

conformer  shape                                                   ΔE (kcal/mol)
1          C1-C2-C3-C4 180°; C3-C4-C5-C6 179°; C5-C6-C7-Cl8 -117°  0.00
2          C1-C2-C3-C4 180°; C3-C4-C5-C6 180°; C5-C6-C7-Cl8 0°     0.81
3          C1-C2-C3-C4 -180°; C3-C4-C5-C6 29°; C5-C6-C7-Cl8 116°   3.06
4          C1-C2-C3-C4 180°; C3-C4-C5-C6 -27°; C5-C6-C7-Cl8 118°   3.08
5          C1-C2-C3-C4 29°; C3-C4-C5-C6 -180°; C5-C6-C7-Cl8 -115°  3.11

17
C=C/C=C/C=C/CCl conformer 1, 0.00 kcal/mol
C 2.36 -0.93 -3.00
C 1.92 -1.02 -1.73
C 0.80 -0.27 -1.22
C 0.36 -0.37 0.05
C -0.76 0.39 0.57
C -1.21 0.29 1.83
C -2.37 1.06 2.34
Cl -1.86 2.17 3.67
H 3.20 -1.51 -3.34
H 1.88 -0.28 -3.71
H 2.42 -1.69 -1.04
H 0.30 0.40 -1.90
H 0.86 -1.04 0.74
H -1.25 1.07 -0.11
H -0.72 -0.38 2.53
H -2.81 1.68 1.56
H -3.13 0.42 2.77

17
C=C/C=C/C=C/CCl conformer 2, 0.81 kcal/mol
C 0.05 0.68 3.86
C 0.15 1.03 2.57
C -0.01 0.11 1.47
C 0.09 0.48 0.17
C -0.06 -0.44 -0.93
C 0.03 -0.06 -2.21
C -0.11 -0.92 -3.42
Cl -0.45 -2.63 -3.05
H -0.15 -0.35 4.14
H 0.18 1.40 4.65
H 0.35 2.07 2.32
H -0.21 -0.93 1.71
H 0.30 1.52 -0.06
H -0.27 -1.47 -0.70
H 0.24 0.98 -2.45
H -0.93 -0.57 -4.05
H 0.80 -0.91 -4.01

17
C=C/C=C/C=C/CCl conformer 3, 3.06 kcal/mol
C 2.71 -2.34 -0.60
C 1.44 -2.07 -0.89
C 0.69 -0.98 -0.30
C -0.60 -0.71 -0.60
C -1.37 0.39 -0.03
C -0.86 1.55 0.39
C -1.70 2.63 0.97
Cl -1.25 2.91 2.69
H 3.26 -1.73 0.12
H 3.24 -3.16 -1.06
H 0.91 -2.69 -1.61
H 1.21 -0.37 0.43
H -1.11 -1.37 -1.28
H -2.45 0.24 0.03
H 0.20 1.75 0.31
H -1.55 3.58 0.48
H -2.76 2.37 0.96

17
C=C/C=C/C=C/CCl conformer 4, 3.08 kcal/mol
C 3.65 0.15 -0.06
C 2.59 -0.20 0.68
C 1.22 -0.18 0.18
C 0.16 -0.53 0.93
C -1.23 -0.50 0.48
C -1.72 0.32 -0.46
C -3.13 0.27 -0.91
Cl -3.97 1.82 -0.54
H 3.53 0.47 -1.09
H 4.65 0.12 0.34
H 2.73 -0.51 1.70
H 1.08 0.13 -0.85
H 0.34 -0.89 1.94
H -1.91 -1.19 0.97
H -1.08 1.07 -0.92
H -3.68 -0.51 -0.40
H -3.22 0.14 -1.98